**Bond dissociation enthalpy by substituent, computed (gas phase, 298.15 K, machine-learned potential, ±0.5 kcal/mol)**

substituent,molecule,product,bond dissociation enthalpy (kcal/mol)
benzyl,O=c1ccoc(Cc2ccccc2)c1,O=c1[c]coc(Cc2ccccc2)c1 + [H],116.5
trimethylsilyl,C[Si](C)(C)c1cc(=O)cco1,C[Si](C)(C)c1cc(=O)[c]co1 + [H],115.9
methoxy,COc1cc(=O)cco1,COc1cc(=O)[c]co1 + [H],117.0
silyl,O=c1ccoc([SiH3])c1,O=c1[c]coc([SiH3])c1 + [H],116.1
ethynyl,C#Cc1cc(=O)cco1,C#Cc1cc(=O)[c]co1 + [H],116.6
4-methoxyphenyl,COc1ccc(-c2cc(=O)cco2)cc1,COc1ccc(-c2cc(=O)[c]co2)cc1 + [H],116.5
tert-butyl,CC(C)(C)c1cc(=O)cco1,CC(C)(C)c1cc(=O)[c]co1 + [H],116.5
methoxycarbonyl,COC(=O)c1cc(=O)cco1,COC(=O)c1cc(=O)[c]co1 + [H],116.7
nitro,O=c1ccoc([N+](=O)[O-])c1,O=c1[c]coc([N+](=O)[O-])c1 + [H],117.3
4-pyridyl,O=c1ccoc(-c2ccncc2)c1,O=c1[c]coc(-c2ccncc2)c1 + [H],116.8
chloromethyl,O=c1ccoc(CCl)c1,O=c1[c]coc(CCl)c1 + [H],116.7
isopropenyl,C=C(C)c1cc(=O)cco1,C=C(C)c1cc(=O)[c]co1 + [H],116.6

substituent,molecule,product,bond dissociation enthalpy (kcal/mol)
methylsulfonyl,Cc1ccc(S(C)(=O)=O)o1,Cc1c[c]c(S(C)(=O)=O)o1 + [H],121.5
acetamido,CC(=O)Nc1ccc(C)o1,CC(=O)Nc1[c]cc(C)o1 + [H],121.6
methoxy,COc1ccc(C)o1,COc1[c]cc(C)o1 + [H],120.7
H,Cc1ccco1 (2-methylfuran),Cc1c[c]co1 + [H],119.7
methoxycarbonyl,COC(=O)c1ccc(C)o1,COC(=O)c1[c]cc(C)o1 + [H],120.5
ethyl,CCc1ccc(C)o1,CCc1[c]cc(C)o1 + [H],119.6
methyl,Cc1ccc(C)o1,Cc1[c]cc(C)o1 + [H],119.6
4-cyanophenyl,Cc1ccc(-c2ccc(C#N)cc2)o1,Cc1c[c]c(-c2ccc(C#N)cc2)o1 + [H],119.5
chloro,Cc1ccc(Cl)o1,Cc1c[c]c(Cl)o1 + [H],121.0
dimethylphosphino,Cc1ccc(P(C)C)o1,Cc1c[c]c(P(C)C)o1 + [H],119.6
carbamoyl,Cc1ccc(C(N)=O)o1,Cc1c[c]c(C(N)=O)o1 + [H],121.1
trifluoromethyl,Cc1ccc(C(F)(F)F)o1,Cc1c[c]c(C(F)(F)F)o1 + [H],121.0

substituent,molecule,product,bond dissociation enthalpy (kcal/mol)
carbamoyl,CC(=S)OCC(N)=O,C[C]=S + NC(=O)C[O],93.1
dihydroxyboryl,CC(=S)OCB(O)O,C[C]=S + [O]CB(O)O,92.5
aminomethyl,CC(=S)OCCN,C[C]=S + NCC[O],95.4
methoxymethyl,COCCOC(C)=S,COCC[O] + C[C]=S,95.2
acetoxy,CC(=O)OCOC(C)=S,CC(=O)OC[O] + C[C]=S,91.3
4-fluorophenyl,CC(=S)OCc1ccc(F)cc1,C[C]=S + [O]Cc1ccc(F)cc1,95.3
2-furyl,CC(=S)OCc1ccco1,C[C]=S + [O]Cc1ccco1,95.8
amino,CC(=S)OCN,C[C]=S + NC[O],96.1
cyanomethyl,CC(=S)OCCC#N,C[C]=S + N#CCC[O],95.0
trimethylsilyl,CC(=S)OC[Si](C)(C)C,C[C]=S + C[Si](C)(C)C[O],86.5
carboxymethyl,CC(=S)OCCC(=O)O,C[C]=S + [O]CCC(=O)O,95.6
2-oxopropyl,CC(=O)CCOC(C)=S,CC(=O)CC[O] + C[C]=S,95.6